Conformers (calculated, isolated molecules, atoms numbered as in the SMILES, hydrogens last, machine-learned potential, ±0.1 kcal/mol)

**COC(=O)CCc1c[nH]c(CN[C@H]2CCOC2)n1**

conformer: shape | ΔE (kcal/mol)
1: C1-O2-C3-O4 1°; O2-C3-C5-C6 -157°; C3-C5-C6-C7 71°; C5-C6-C7-C8 -110°; N9-C10-C11-N12 -35° | 0.00
2: C1-O2-C3-O4 0°; O2-C3-C5-C6 -175°; C3-C5-C6-C7 179°; C5-C6-C7-C8 121°; N9-C10-C11-N12 -32° | 0.03
3: C1-O2-C3-O4 -1°; O2-C3-C5-C6 156°; C3-C5-C6-C7 -70°; C5-C6-C7-C8 98°; N9-C10-C11-N12 -31° | 0.31
4: C1-O2-C3-O4 1°; O2-C3-C5-C6 -158°; C3-C5-C6-C7 71°; C5-C6-C7-C8 -107°; N9-C10-C11-N12 -32° | 0.32

**C=C(CC(F)F)c1ccc(O)c(Cl)c1**

1: C1-C2-C3-C4 -115°; C2-C3-C4-F5 -177°; C1-C2-C7-C8 -142°; C9-C10-O11-H22 -180° | 0.00
2: C1-C2-C3-C4 -74°; C2-C3-C4-F5 -66°; C1-C2-C7-C8 148°; C9-C10-O11-H22 180° | 0.78
3: C1-C2-C3-C4 -105°; C2-C3-C4-F5 -67°; C1-C2-C7-C8 -144°; C9-C10-O11-H22 -179° | 0.85
4: C1-C2-C3-C4 -11°; C2-C3-C4-F5 71°; C1-C2-C7-C8 -145°; C9-C10-O11-H22 -179° | 1.25
5: C1-C2-C3-C4 -103°; C2-C3-C4-F5 58°; C1-C2-C7-C8 38°; C9-C10-O11-H22 179° | 1.67

**CC(C)(C)Nc1cccnc1**

1: C1-C2-N5-C6 -57°; C2-N5-C6-C7 -79° | 0.00
2: C1-C2-N5-C6 80°; C2-N5-C6-C7 -29° | 0.17
3: C1-C2-N5-C6 -45°; C2-N5-C6-C7 154° | 0.56

**COC(=O)[C@]1(Br)CCO[C@H]2S[C@H](NN)C[C@]21CO**

1: C1-O2-C3-O4 2°; O2-C3-C5-Br6 74°; S11-C12-N13-N14 158°; C12-N13-N14-H29 -88°; C15-C16-C17-O18 15° | 0.00
2: C1-O2-C3-O4 1°; O2-C3-C5-Br6 -102°; S11-C12-N13-N14 162°; C12-N13-N14-H29 -34°; C15-C16-C17-O18 7° | 0.03
3: C1-O2-C3-O4 -2°; O2-C3-C5-Br6 -69°; S11-C12-N13-N14 169°; C12-N13-N14-H29 156°; C15-C16-C17-O18 -80° | 0.24
4: C1-O2-C3-O4 3°; O2-C3-C5-Br6 96°; S11-C12-N13-N14 170°; C12-N13-N14-H29 154°; C15-C16-C17-O18 -85° | 1.18
5: C1-O2-C3-O4 -2°; O2-C3-C5-Br6 -74°; S11-C12-N13-N14 170°; C12-N13-N14-H29 -84°; C15-C16-C17-O18 -178°; C3 on C5 equatorial; Br6 on C5 axial; S11 on C10 axial; C15 on C16 equatorial; C17 on C16 axial; hydrogen bond O18-H···O9 2.26 Å | 2.44

**CC/C=C\N(C)CC(F)(F)F**

1: C1-C2-C3-C4 105°; C3-C4-N5-C6 -5°; C4-N5-C7-C8 -83°; N5-C7-C8-F9 -179° | 0.00
2: C1-C2-C3-C4 -141°; C3-C4-N5-C6 -11°; C4-N5-C7-C8 -86°; N5-C7-C8-F9 -62° | 0.23
3: C1-C2-C3-C4 141°; C3-C4-N5-C6 -157°; C4-N5-C7-C8 74°; N5-C7-C8-F9 67° | 0.30
4: C1-C2-C3-C4 -119°; C3-C4-N5-C6 -5°; C4-N5-C7-C8 -83°; N5-C7-C8-F9 -180° | 0.32
5: C1-C2-C3-C4 111°; C3-C4-N5-C6 154°; C4-N5-C7-C8 -74°; N5-C7-C8-F9 53° | 0.62

**CO[C@H]1NC(=O)[C@H]1C(=O)O**

1: C1-O2-C3-N4 165°; C5-C7-C8-O9 154°; C7-C8-O10-H17 5°; hydrogen bond O10-H···O6 2.04 Å | 0.00
2: C1-O2-C3-N4 167°; C5-C7-C8-O9 -177°; C7-C8-O10-H17 178° | 0.49
3: C1-O2-C3-N4 74°; C5-C7-C8-O9 -162°; C7-C8-O10-H17 178° | 1.18
4: C1-O2-C3-N4 72°; C5-C7-C8-O9 11°; C7-C8-O10-H17 -177° | 1.40

17
CO[C@H]1NC(=O)[C@H]1C(=O)O conformer 1, 0.00 kcal/mol
C -1.9416 0.8348 1.1355
O -0.5777 0.4392 1.2578
C 0.2119 0.8952 0.2163
N 1.6210 0.7723 0.5593
C 1.8714 -0.2560 -0.2979
O 2.7912 -1.0194 -0.4568
C 0.4894 -0.1222 -0.9397
C -0.3337 -1.3863 -1.0222
O -1.5316 -1.3912 -1.0540
O 0.3816 -2.5148 -1.1112
H -2.0192 1.9245 1.1305
H -2.4506 0.4406 2.0080
H -2.3878 0.4196 0.2339
H -0.0889 1.8969 -0.0970
H 2.1017 1.0534 1.3988
H 0.5321 0.3333 -1.9283
H 1.3306 -2.3199 -1.0331

17
CO[C@H]1NC(=O)[C@H]1C(=O)O conformer 2, 0.49 kcal/mol
C 1.2926 1.5136 -1.1344
O 0.7040 1.1938 0.1211
C 0.8374 -0.1530 0.4351
N 0.5083 -0.4236 1.8105
C -0.5214 -1.2938 1.5562
O -1.2130 -1.9706 2.2605
C -0.3539 -1.0938 0.0373
C -1.4374 -0.3766 -0.7149
O -1.4216 -0.2121 -1.9074
O -2.4054 0.0870 0.0838
H 1.1580 2.5806 -1.2747
H 0.8050 0.9750 -1.9473
H 2.3602 1.2807 -1.1269
H 1.8181 -0.5215 0.1212
H 0.9638 -0.1564 2.6670
H -0.0672 -1.9909 -0.5041
H -3.0276 0.5617 -0.4829

17
CO[C@H]1NC(=O)[C@H]1C(=O)O conformer 3, 1.18 kcal/mol
C -2.1610 -1.0137 -0.4795
O -0.7551 -0.8557 -0.4743
C -0.3774 0.4759 -0.4922
N -0.5646 1.2119 0.7554
C 0.7711 1.4635 0.9570
O 1.3663 2.1114 1.7680
C 1.1501 0.6657 -0.3074
C 1.9305 -0.6101 -0.1521
O 2.5338 -1.1399 -1.0456
O 1.8709 -1.0937 1.0968
H -2.3615 -2.0774 -0.5480
H -2.6007 -0.6247 0.4416
H -2.6066 -0.5037 -1.3380
H -0.8061 0.9847 -1.3599
H -1.3718 1.6545 1.1628
H 1.6133 1.2726 -1.0792
H 2.3688 -1.9211 1.0945

17
CO[C@H]1NC(=O)[C@H]1C(=O)O conformer 4, 1.40 kcal/mol
C 2.2307 0.2158 -0.9370
O 1.1771 0.2627 0.0056
C -0.0608 0.4180 -0.5950
N -0.5783 -0.7480 -1.3057
C -1.6780 -0.9126 -0.4964
O -2.6296 -1.6349 -0.5494
C -1.2295 0.2482 0.4100
C -0.7922 -0.1317 1.7969
O -0.5881 -1.2485 2.1797
O -0.6458 0.9620 2.5701
H 2.1356 -0.6589 -1.5843
H 2.2469 1.1214 -1.5495
H 3.1556 0.1424 -0.3755
H -0.0869 1.3328 -1.1932
H -0.4065 -1.1000 -2.2330
H -1.9238 1.0835 0.4310
H -0.3266 0.6477 3.4257